A distorted molecule: calculated positions (Å) and forces (kJ/mol/Å, ±0.9); atoms in the order of the SMILES, hydrogens last

## CC(=O)CCSSCC(=O)O

Energy above the relaxed shape: 805.9 kJ/mol

Positions:
C1 0.755 2.757 0.767
C2 1.168 1.392 0.353
O3 1.240 0.388 1.475
C4 1.445 1.037 -0.827
C5 1.264 -0.355 -1.277
S6 -0.435 -0.780 -1.964
S7 -1.502 0.010 -0.404
C8 -1.574 -1.035 0.930
C9 -1.715 -2.624 0.306
O10 -0.882 -3.351 0.534
O11 -2.851 -2.641 0.126
H12 -0.247 3.133 0.462
H13 1.371 3.465 0.502
H14 0.654 2.907 1.908
H15 2.549 1.411 -1.117
H16 0.950 1.777 -1.723
H17 1.607 -1.023 -0.426
H18 1.930 -0.644 -2.326
H19 -0.543 -0.950 1.437
H20 -2.192 -0.754 1.590
H21 -2.990 -3.767 -0.226

Forces:
C1 -381.1 -184.1 373.4
C2 -292.9 -172.9 1579.4
O3 -19.9 493.8 -571.2
C4 319.5 68.1 -1340.3
C5 191.8 -319.7 -269.3
S6 89.8 38.1 182.1
S7 -115.6 266.2 -222.2
C8 824.2 -420.8 -376.8
C9 674.2 902.0 573.2
O10 514.0 -563.4 -22.3
O11 -1266.1 -653.4 -513.2
H12 46.5 -90.7 -52.1
H13 347.6 343.3 -178.9
H14 46.6 -90.9 -157.1
H15 -165.6 -88.1 87.4
H16 68.6 -157.2 238.6
H17 -72.4 37.1 -117.9
H18 -143.0 94.1 299.6
H19 -120.6 -49.2 -56.3
H20 -524.1 176.3 428.2
H21 -21.5 371.3 115.7